Reaction enthalpies from bond strengths (calculated, gas phase, 298.15 K, bond dissociation enthalpies in kJ/mol, from a machine-learned potential, ±2 kJ/mol)

CC(=O)OC1CC(Br)CCC1=O + Br → BrBr + CC(=O)OC1CCCCC1=O; broken Br-C in CC(=O)OC1CC(Br)CCC1=O 296.7, Br-H in Br 364.7; formed Br-Br in BrBr 192.5, C-H in CC(=O)OC1CCCCC1=O 416.3; ΔH 661.4 - 608.8 = 52.6 kJ/mol